Geometry (computed, isolated molecules, Å, at the energy minimum)

N#CCCC(=O)/C=C\O, C6H7NO2:

16
N#CCCC(=O)/C=C\O C6H7NO2
N -0.2473 3.7615 2.2374
C -0.5202 2.9044 1.5114
C -0.8288 1.8004 0.6043
C 0.2610 0.7362 0.6508
C -0.0350 -0.4108 -0.2848
O -1.0635 -0.4023 -0.9707
C 0.9160 -1.4969 -0.3441
C 0.6987 -2.5488 -1.1714
O -0.3501 -2.6778 -1.9631
H -1.7903 1.3717 0.8799
H -0.9359 2.1896 -0.4063
H 1.2298 1.1613 0.3816
H 0.3739 0.3396 1.6614
H 1.8037 -1.4771 0.2676
H 1.3917 -3.3768 -1.2391
H -0.9039 -1.8742 -1.8150

Rotational constants (GHz): 7.060, 0.637, 0.588

NC(=O)C[C@@H](F)c1ccccc1, C9H10FNO:

22
NC(=O)C[C@@H](F)c1ccccc1 C9H10FNO
N -1.5367 0.4776 -2.3681
C -0.7772 1.3945 -1.7185
O 0.1794 1.9392 -2.2371
C -1.2030 1.7196 -0.3021
C -0.0189 1.5791 0.6435
F -0.4314 2.0451 1.8887
C 0.4482 0.1559 0.7631
C 1.4604 -0.3130 -0.0712
C 1.8514 -1.6468 -0.0137
C 1.2397 -2.5151 0.8831
C 0.2345 -2.0464 1.7235
C -0.1640 -0.7162 1.6614
H -2.2259 -0.0631 -1.8837
H -1.2401 0.1852 -3.2815
H -1.5427 2.7551 -0.2848
H -2.0148 1.0787 0.0420
H 0.7936 2.2195 0.3043
H 1.9333 0.3658 -0.7687
H 2.6386 -2.0032 -0.6629
H 1.5482 -3.5498 0.9324
H -0.2366 -2.7158 2.4293
H -0.9363 -0.3459 2.3210

Rotational constants (GHz): 1.323, 0.723, 0.573

C[Si](C)(C)[C@@H](COC(F)(F)F)c1cnn(/C(=N/O)[N+](=O)[O-])n1, C9H14F3N5O4Si:

36
C[Si](C)(C)[C@@H](COC(F)(F)F)c1cnn(/C(=N/O)[N+](=O)[O-])n1 C9H14F3N5O4Si
C -2.0323 2.6256 -1.9295
Si -0.8066 1.9036 -0.7211
C -0.9257 2.7665 0.9260
C 0.9256 1.9948 -1.3975
C -1.2748 0.0709 -0.4397
C -0.9865 -0.7716 -1.6622
O -1.5533 -2.0794 -1.4291
C -1.2592 -2.9979 -2.3548
F -1.6716 -2.6419 -3.5794
F 0.0537 -3.2327 -2.4506
F -1.8601 -4.1277 -2.0282
C -0.5805 -0.4641 0.7645
C -1.0888 -0.7966 2.0404
N -0.0975 -1.1862 2.8271
N 0.9658 -1.0892 2.0312
C 2.2512 -1.4341 2.4225
N 2.4830 -2.2074 3.3968
O 3.8397 -2.3101 3.6476
N 3.3011 -0.7644 1.6295
O 3.9445 -1.4624 0.8725
O 3.4287 0.4314 1.8274
N 0.7315 -0.6598 0.7855
H -3.0520 2.5613 -1.5473
H -1.8122 3.6787 -2.1106
H -2.0019 2.1153 -2.8931
H -1.9244 2.6762 1.3563
H -0.2104 2.3578 1.6407
H -0.7092 3.8297 0.8116
H 1.6285 1.4773 -0.7438
H 0.9946 1.5475 -2.3904
H 1.2451 3.0347 -1.4822
H -2.3520 0.0471 -0.2522
H 0.0870 -0.8725 -1.8172
H -1.4481 -0.3483 -2.5542
H -2.0997 -0.7626 2.4057
H 3.8669 -2.9096 4.3976

Rotational constants (GHz): 0.291, 0.180, 0.136

C[Si](C)(C)[C@@H](COC(F)(F)F)c1cnn(/C(=N\O)[N+](=O)[O-])n1, C9H14F3N5O4Si:

36
C[Si](C)(C)[C@@H](COC(F)(F)F)c1cnn(/C(=N\O)[N+](=O)[O-])n1 C9H14F3N5O4Si
C 1.2194 -0.8534 -2.6157
Si -0.0079 -1.6037 -1.4310
C 0.8592 -2.5327 -0.0719
C -1.2107 -2.7048 -2.3372
C -1.0092 -0.1574 -0.6754
C -1.8788 -0.6140 0.4749
O -2.7262 0.4972 0.8400
C -3.4614 0.3087 1.9421
F -2.7123 0.1127 3.0321
F -4.2054 1.3817 2.1364
F -4.2713 -0.7534 1.8406
C -0.0976 0.9431 -0.2582
C 0.0863 2.2292 -0.8070
N 1.0445 2.8524 -0.1370
N 1.4170 1.9543 0.7807
C 2.3821 2.2500 1.7422
N 2.8541 3.3691 2.1079
O 2.3961 4.5027 1.5117
N 2.9817 1.0611 2.3727
O 3.4393 0.2328 1.6015
O 2.9889 1.0173 3.5851
N 0.7537 0.7988 0.7519
H 0.7285 -0.2105 -3.3484
H 1.7482 -1.6348 -3.1633
H 1.9648 -0.2576 -2.0872
H 1.4915 -1.8692 0.5192
H 1.4935 -3.3112 -0.4994
H 0.1522 -3.0195 0.6017
H -1.9709 -3.1149 -1.6712
H -1.7196 -2.1643 -3.1365
H -0.6852 -3.5470 -2.7902
H -1.6598 0.2210 -1.4690
H -2.5113 -1.4529 0.1858
H -1.2695 -0.8933 1.3336
H -0.4220 2.7092 -1.6239
H 1.8178 4.2535 0.7624

Rotational constants (GHz): 0.281, 0.184, 0.141

O=C(Cc1ccncc1)[C@@H](O)c1ccc(Cl)cc1, C14H12ClNO2:

30
O=C(Cc1ccncc1)[C@@H](O)c1ccc(Cl)cc1 C14H12ClNO2
O 1.1425 3.0247 -0.1328
C 0.1665 2.3130 -0.0327
C -0.2699 1.7353 1.2943
C 0.4825 0.4529 1.5720
C -0.1857 -0.7448 1.7926
C 0.5545 -1.9042 1.9950
N 1.8881 -1.9427 1.9991
C 2.5209 -0.7822 1.8032
C 1.8746 0.4275 1.5865
C -0.6309 1.9577 -1.2878
O 0.0015 2.4982 -2.4113
C -0.7855 0.4595 -1.3930
C -2.0051 -0.1509 -1.1263
C -2.1226 -1.5375 -1.1280
C -1.0003 -2.3050 -1.3998
Cl -1.1239 -4.0303 -1.3704
C 0.2241 -1.7142 -1.6946
C 0.3233 -0.3314 -1.6934
H -0.0459 2.4757 2.0616
H -1.3411 1.5366 1.2883
H -1.2660 -0.7881 1.7834
H 0.0501 -2.8495 2.1504
H 3.6024 -0.8236 1.8151
H 2.4464 1.3297 1.4172
H -1.6285 2.3989 -1.1557
H 0.7205 3.0485 -2.0692
H -2.8763 0.4566 -0.9156
H -3.0676 -2.0178 -0.9219
H 1.0822 -2.3340 -1.9072
H 1.2694 0.1415 -1.9188

Rotational constants (GHz): 0.523, 0.348, 0.246

C=CN1CC[C@@H](C(N)=O)C1, C7H12N2O:

22
C=CN1CC[C@@H](C(N)=O)C1 C7H12N2O
C 0.0264 -2.5842 1.7816
C -0.4937 -1.3639 1.5953
N -0.1450 -0.4730 0.5956
C 1.0775 -0.7018 -0.1669
C 1.3938 0.6553 -0.8198
C 0.2088 1.5764 -0.4560
C -0.8215 1.6112 -1.5735
N -1.6041 0.5094 -1.6893
O -0.9036 2.5614 -2.3307
C -0.2911 0.9566 0.8438
H -0.3659 -3.2133 2.5639
H 0.8150 -2.9795 1.1595
H -1.2911 -1.0074 2.2358
H 1.8893 -1.0222 0.4952
H 0.9152 -1.4951 -0.8973
H 1.5289 0.5792 -1.8961
H 2.3099 1.0664 -0.4010
H 0.5312 2.6051 -0.3222
H -1.5056 -0.2534 -1.0396
H -2.2814 0.4838 -2.4285
H -1.3291 1.1978 1.0709
H 0.3361 1.2914 1.6795

Rotational constants (GHz): 2.939, 0.841, 0.781